Calculated electron affinities of radicals (gas phase, 298.15 K, ±2 kJ/mol)

| radical | anion | electron affinity (kJ/mol) |
| --- | --- | --- |
| C1CC2C[N]CC2O1 | C1CC2C[N-]CC2O1 | 89 |
| [NH]C1CCC(CO)CC1 | [NH-]C1CCC(CO)CC1 | 98 |
| [NH]Cc1cnncc1F | [NH-]Cc1cnncc1F | 153 |
| N#C[C]1CC(=O)N(C2CC2)C1 | N#C[C-]1CC(=O)N(C2CC2)C1 | 166 |
| NC1CCC(C[O])CC1 | NC1CCC(C[O-])CC1 | 187 |
| [CH2]C(=O)NC(NC(=O)c1ccccc1)C(C)C | [CH2-]C(=O)NC(NC(=O)c1ccccc1)C(C)C | 209 |
| N#CC1[CH]C(=O)N(C2CC2)C1 | N#CC1[CH-]C(=O)N(C2CC2)C1 | 214 |
| CC(=O)[N]C(NC(=O)c1ccccc1)C(C)C | CC(=O)[N-]C(NC(=O)c1ccccc1)C(C)C | 320 |
| [C]#CCCc1ccc(C#N)cc1 | [C-]#CCCc1ccc(C#N)cc1 | 321 |
| CC(=O)NC([N]C(=O)c1ccccc1)C(C)C | CC(=O)NC([N-]C(=O)c1ccccc1)C(C)C | 330 |